**Computed bond lengths and angles of C=C[C@H]1C=CCC[C@@H]1C#N (gas phase, atoms numbered as in the SMILES, hydrogens last)**

bond,length (Å)
C1=C2,1.332
C2-C3,1.507
C3-C4,1.502
C4=C5,1.334
C5-C6,1.499
C6-C7,1.522
C7-C8,1.532
C8-C9,1.467
C9#N10,1.157
C8-C3,1.547

angle,value (degrees)
C1-C2-C3,125.4
C2-C3-C4,113.6
C2-C3-C8,109.6
C4-C3-C8,110.8
C3-C4-C5,124.0
C4-C5-C6,123.6
C5-C6-C7,111.6
C6-C7-C8,110.8
C7-C8-C9,110.2
C7-C8-C3,110.3
C9-C8-C3,110.4
C8-C9-N10,179.2